Calculated positions (Å), a relaxed molecule. Atoms in the order of the SMILES, hydrogens last

**COCC(=O)Br**

Positions:
C1 1.517 0.078 0.536
O2 0.281 -0.409 1.036
C3 -0.816 0.117 0.372
C4 -1.027 -0.483 -1.006
O5 -0.378 -1.293 -1.562
Br6 -2.634 0.300 -1.839
H7 1.678 -0.236 -0.496
H8 2.295 -0.343 1.165
H9 1.551 1.168 0.597
H10 -0.757 1.204 0.242
H11 -1.711 -0.103 0.953

Bonds of each atom but hydrogen, with their lengths:
C1: O2 1.419, H7 1.091, H8 1.085, H9 1.092
O2: C1 1.419, C3 1.386
C3: O2 1.386, C4 1.518, H10 1.096, H11 1.089
C4: C3 1.518, O5 1.177, Br6 1.972
O5: C4 1.177
Br6: C4 1.972

Angles: C1–O2–C3 113°, O2–C3–C4 113°, C3–C4–O5 129°, C3–C4–Br6 110°, O5–C4–Br6 122°